Bond strengths, calculated (isolated molecules, 298.15 K, from a machine-learned potential, ±0.02 eV):

OCc1cccc(C(O)C23CCCCC2SCS3)c1

bond: radicals formed; bond dissociation enthalpy (eV)
C-H: OCc1[c]ccc(C(O)C23CCCCC2SCS3)c1 + [H] (hydrogen atom); 4.890
C-H: OCc1c[c]cc(C(O)C23CCCCC2SCS3)c1 + [H] (hydrogen atom); 4.887
C-H: OCc1cc[c]c(C(O)C23CCCCC2SCS3)c1 + [H] (hydrogen atom); 4.881
C-H: OCc1[c]c(C(O)C23CCCCC2SCS3)ccc1 + [H] (hydrogen atom); 4.860
O-H: [O]Cc1cccc(C(O)C23CCCCC2SCS3)c1 + [H] (hydrogen atom); 4.527
O-H: [O]C(c1cccc(CO)c1)C12CCCCC1SCS2 + [H] (hydrogen atom); 4.508
C-C: OCc1c[c]ccc1 + O[CH]C12CCCCC1SCS2; 4.316
C-H: OCc1cccc(C(O)C23C[CH]CCC2SCS3)c1 + [H] (hydrogen atom); 4.308
C-H: OCc1cccc(C(O)C23CCC[CH]C2SCS3)c1 + [H] (hydrogen atom); 4.292
C-H: OCc1cccc(C(O)C23CC[CH]CC2SCS3)c1 + [H] (hydrogen atom); 4.276
C-C: [CH2]O + OC(c1c[c]ccc1)C12CCCCC1SCS2; 4.260
C-H: OCc1cccc(C(O)C23[CH]CCCC2SCS3)c1 + [H] (hydrogen atom); 4.202
C-H: OCc1cccc(C(O)C23CCCC[C]2SCS3)c1 + [H] (hydrogen atom); 3.948
C-H: OCc1cccc([C](O)C23CCCCC2SCS3)c1 + [H] (hydrogen atom); 3.837
C-O: OCc1cccc([CH]C23CCCCC2SCS3)c1 + [OH] (hydroxyl radical); 3.822
C-H: OCc1cccc(C(O)C23CCCCC2S[CH]S3)c1 + [H] (hydrogen atom); 3.727
C-H: O[CH]c1cccc(C(O)C23CCCCC2SCS3)c1 + [H] (hydrogen atom); 3.700
C-O: [OH] (hydroxyl radical) + [CH2]c1cccc(C(O)C23CCCCC2SCS3)c1; 3.497
C-C: O[CH]c1cccc(CO)c1 + C1CCC2SCS[C]2C1; 2.899

OCc1cccc2cc(F)cc(C(F)(F)F)c12

C-F: OCc1cccc2c[c]cc(C(F)(F)F)c12 + [F] (fluorine atom); 5.487
C-H: OCc1cccc2[c]c(F)cc(C(F)(F)F)c12 + [H] (hydrogen atom); 5.018
C-H: OCc1cccc2cc(F)[c]c(C(F)(F)F)c12 + [H] (hydrogen atom); 4.994
C-F: OCc1cccc2cc(F)cc([C](F)F)c12 + [F] (fluorine atom); 4.990
C-H: OCc1cc[c]c2cc(F)cc(C(F)(F)F)c12 + [H] (hydrogen atom); 4.922
C-H: OCc1c[c]cc2cc(F)cc(C(F)(F)F)c12 + [H] (hydrogen atom); 4.901
C-H: OCc1[c]ccc2cc(F)cc(C(F)(F)F)c12 + [H] (hydrogen atom); 4.872
O-H: [O]Cc1cccc2cc(F)cc(C(F)(F)F)c12 + [H] (hydrogen atom); 4.530
C-C: OCc1cccc2cc(F)c[c]c12 + F[C](F)F; 4.308
C-C: [CH2]O + Fc1cc(C(F)(F)F)c2[c]cccc2c1; 3.912
C-H: O[CH]c1cccc2cc(F)cc(C(F)(F)F)c12 + [H] (hydrogen atom); 3.483
C-O: [OH] (hydroxyl radical) + [CH2]c1cccc2cc(F)cc(C(F)(F)F)c12; 3.425

OCc1cccc2cc(S)c3ncsc3c12

C-H: OCc1cccc2[c]c(S)c3ncsc3c12 + [H] (hydrogen atom); 4.951
C-H: OCc1cc[c]c2cc(S)c3ncsc3c12 + [H] (hydrogen atom); 4.917
C-H: OCc1c[c]cc2cc(S)c3ncsc3c12 + [H] (hydrogen atom); 4.909
C-H: OCc1[c]ccc2cc(S)c3ncsc3c12 + [H] (hydrogen atom); 4.895
C-H: OCc1cccc2cc(S)c3n[c]sc3c12 + [H] (hydrogen atom); 4.819
O-H: [O]Cc1cccc2cc(S)c3ncsc3c12 + [H] (hydrogen atom); 4.583
C-C: [CH2]O + Sc1cc2ccc[c]c2c2scnc12; 4.255
C-S: OCc1cccc2c[c]c3ncsc3c12 + [SH] (sulfanyl radical); 3.991
S-H: OCc1cccc2cc([S])c3ncsc3c12 + [H] (hydrogen atom); 3.646
C-H: O[CH]c1cccc2cc(S)c3ncsc3c12 + [H] (hydrogen atom); 3.596
C-O: [OH] (hydroxyl radical) + [CH2]c1cccc2cc(S)c3ncsc3c12; 3.494

OCc1ccccc1Sc1cc[nH]n1

C-H: OCc1ccccc1Sc1[c]c[nH]n1 + [H] (hydrogen atom); 5.281
C-H: OCc1ccccc1Sc1c[c][nH]n1 + [H] (hydrogen atom); 5.181
C-H: OCc1ccc[c]c1Sc1cc[nH]n1 + [H] (hydrogen atom); 4.900
C-H: OCc1cc[c]cc1Sc1cc[nH]n1 + [H] (hydrogen atom); 4.887
C-H: OCc1[c]cccc1Sc1cc[nH]n1 + [H] (hydrogen atom); 4.885
C-H: OCc1c[c]ccc1Sc1cc[nH]n1 + [H] (hydrogen atom); 4.883
O-H: [O]Cc1ccccc1Sc1cc[nH]n1 + [H] (hydrogen atom); 4.618
C-C: [CH2]O + [c]1ccccc1Sc1cc[nH]n1; 4.458
N-H: OCc1ccccc1SC1=N[N]C=C1 + [H] (hydrogen atom); 4.253
C-S: OCc1ccccc1[S] + [c]1cc[nH]n1; 3.730
C-O: [OH] (hydroxyl radical) + [CH2]c1ccccc1Sc1cc[nH]n1; 3.680
C-S: OCc1[c]cccc1 + [S]c1cc[nH]n1; 3.617
C-H: O[CH]c1ccccc1Sc1cc[nH]n1 + [H] (hydrogen atom); 3.611

OCc1ccns1

C-H: OCc1[c]cns1 + [H] (hydrogen atom); 5.027
C-H: OCc1c[c]ns1 + [H] (hydrogen atom); 4.796
O-H: [O]Cc1ccns1 + [H] (hydrogen atom); 4.579
C-C: [CH2]O + [c]1ccns1; 4.455
C-H: O[CH]c1ccns1 + [H] (hydrogen atom); 3.559
C-O: [OH] (hydroxyl radical) + [CH2]c1ccns1; 3.445

OCc1cn(B(O)O)c(F)c1Cl

B-O: O[B]n1cc(CO)c(Cl)c1F + [OH] (hydroxyl radical); 6.573
C-F: OCc1cn(B(O)O)[c]c1Cl + [F] (fluorine atom); 5.599
O-H: [O]B(O)n1cc(CO)c(Cl)c1F + [H] (hydrogen atom); 5.280
C-H: OCc1[c]n(B(O)O)c(F)c1Cl + [H] (hydrogen atom); 5.261
B-N: OCC1=C[N]C(F)=C1Cl + O[B]O; 4.696
C-C: [CH2]O + OB(O)n1c[c]c(Cl)c1F; 4.679
O-H: [O]Cc1cn(B(O)O)c(F)c1Cl + [H] (hydrogen atom); 4.614
C-Cl: OCc1[c]c(F)n(B(O)O)c1 + [Cl] (chlorine atom); 4.440
C-H: O[CH]c1cn(B(O)O)c(F)c1Cl + [H] (hydrogen atom); 3.694
C-O: [OH] (hydroxyl radical) + [CH2]c1cn(B(O)O)c(F)c1Cl; 3.524

OCc1cnc(Br)nn1

O-H: [O]Cc1cnc(Br)nn1 + [H] (hydrogen atom); 4.604
C-H: OCc1[c]nc(Br)nn1 + [H] (hydrogen atom); 4.580
C-C: [CH2]O + Brc1nc[c]nn1; 4.300
C-O: [OH] (hydroxyl radical) + [CH2]c1cnc(Br)nn1; 3.605
C-H: O[CH]c1cnc(Br)nn1 + [H] (hydrogen atom); 3.411
C-Br: OCc1cn[c]nn1 + [Br] (bromine atom); 3.386

OCc1cncc(C(F)F)c1F

C-F: OCc1[c]c(C(F)F)cnc1 + [F] (fluorine atom); 5.454
C-H: OCc1cn[c]c(C(F)F)c1F + [H] (hydrogen atom); 4.718
C-H: OCc1[c]ncc(C(F)F)c1F + [H] (hydrogen atom); 4.687
C-F: OCc1cncc([CH]F)c1F + [F] (fluorine atom); 4.665
C-C: OCc1cnc[c]c1F + F[CH]F; 4.624
O-H: [O]Cc1cncc(C(F)F)c1F + [H] (hydrogen atom); 4.578
C-C: [CH2]O + Fc1[c]cncc1C(F)F; 4.424
C-H: OCc1cncc([C](F)F)c1F + [H] (hydrogen atom); 4.148
C-H: O[CH]c1cncc(C(F)F)c1F + [H] (hydrogen atom); 3.604
C-O: [OH] (hydroxyl radical) + [CH2]c1cncc(C(F)F)c1F; 3.516